Relaxed molecules: calculated positions (Å); atoms in the order of the SMILES, hydrogens last

## OCNC(=S)NB(O)O

16
OCNC(=S)NB(O)O
O -1.921 1.878 -1.652
C -1.357 0.679 -2.099
N -0.967 -0.211 -1.025
C 0.087 0.048 -0.222
S 1.068 1.382 -0.484
N 0.276 -0.847 0.783
B 1.268 -0.853 1.852
O 2.221 0.082 2.018
O 1.144 -1.917 2.695
H -1.199 2.383 -1.261
H -2.117 0.166 -2.682
H -0.475 0.859 -2.712
H -1.655 -0.869 -0.698
H -0.353 -1.636 0.787
H 2.168 0.754 1.317
H 1.810 -1.898 3.383

## C#C[C@H]1CC[C@H](OC)C1=O

20
C#C[C@H]1CC[C@H](OC)C1=O
C 0.959 -2.077 -2.798
C 0.339 -1.233 -2.200
C -0.398 -0.240 -1.425
C -1.345 -0.892 -0.404
C -0.445 -1.145 0.813
C 0.385 0.117 0.920
O -0.420 1.114 1.527
C 0.297 2.300 1.833
C 0.606 0.532 -0.541
O 1.387 1.360 -0.929
H 1.501 -2.808 -3.344
H -0.894 0.459 -2.099
H -1.804 -1.797 -0.791
H -2.129 -0.185 -0.137
H -1.001 -1.334 1.729
H 0.212 -1.994 0.618
H 1.332 0.004 1.455
H -0.393 2.949 2.362
H 1.152 2.074 2.477
H 0.658 2.798 0.933